## Computed conformers (gas phase, atoms numbered as in the SMILES, hydrogens last, from a machine-learned potential, ±0.4 kJ/mol)

### C[S@](=O)NC(=S)NF

conformer: shape | ΔE (kJ/mol)
1: C1-S2-N4-C5 -87°; S2-N4-C5-S6 15°; N4-C5-N7-F8 -24° | 0.00
2: C1-S2-N4-C5 -163°; S2-N4-C5-S6 14°; N4-C5-N7-F8 28° | 4.07
3: C1-S2-N4-C5 -125°; S2-N4-C5-S6 -148°; N4-C5-N7-F8 38° | 10.13
4: C1-S2-N4-C5 -62°; S2-N4-C5-S6 172°; N4-C5-N7-F8 -35° | 15.57
5: C1-S2-N4-C5 174°; S2-N4-C5-S6 177°; N4-C5-N7-F8 -177°; hydrogen bond N7-H···O3 2.25 Å | 21.32

### CC(=O)c1snc(C(=O)c2c(C)ncc3nnncc23)c1C(C)C

1: C1-C2-C4-S5 16°; N6-C7-C8-O9 145°; C7-C8-C10-C11 -52°; C7-C21-C22-C23 -44° | 0.00
2: C1-C2-C4-S5 17°; N6-C7-C8-O9 146°; C7-C8-C10-C11 -52°; C7-C21-C22-C23 107° | 0.86
3: C1-C2-C4-S5 -18°; N6-C7-C8-O9 -146°; C7-C8-C10-C11 -130°; C7-C21-C22-C23 44° | 2.16
4: C1-C2-C4-S5 -20°; N6-C7-C8-O9 -149°; C7-C8-C10-C11 -130°; C7-C21-C22-C23 -82° | 2.20
5: C1-C2-C4-S5 -24°; N6-C7-C8-O9 -150°; C7-C8-C10-C11 -130°; C7-C21-C22-C23 -104° | 3.11

### N#C[C@](N)(CF)CCO

1: C2-C3-N4-H10 53°; C2-C3-C5-F6 62°; C2-C3-C7-C8 179°; C3-C7-C8-O9 67°; C7-C8-O9-H18 -50°; hydrogen bond O9-H···N4 2.04 Å | 0.00
2: C2-C3-N4-H10 -54°; C2-C3-C5-F6 176°; C2-C3-C7-C8 -61°; C3-C7-C8-O9 -72°; C7-C8-O9-H18 57°; hydrogen bond O9-H···N4 2.08 Å | 0.02
3: C2-C3-N4-H10 51°; C2-C3-C5-F6 60°; C2-C3-C7-C8 176°; C3-C7-C8-O9 -78°; C7-C8-O9-H18 -179° | 4.10
4: C2-C3-N4-H10 -166°; C2-C3-C5-F6 -179°; C2-C3-C7-C8 -52°; C3-C7-C8-O9 -62°; C7-C8-O9-H18 174°; hydrogen bond N4-H···O9 2.14 Å | 4.89
5: C2-C3-N4-H10 69°; C2-C3-C5-F6 -171°; C2-C3-C7-C8 -57°; C3-C7-C8-O9 -64°; C7-C8-O9-H18 -66°; hydrogen bond N4-H···O9 2.13 Å | 6.42

### C=CCOc1cc(C(=O)OC)ccc1C(N)=O

1: C1-C2-C3-O4 123°; C2-C3-O4-C5 178°; C3-O4-C5-C6 2°; C6-C7-C8-O9 -1°; C7-C8-O10-C11 -180° | 0.00
2: C1-C2-C3-O4 13°; C2-C3-O4-C5 -175°; C3-O4-C5-C6 1°; C6-C7-C8-O9 -1°; C7-C8-O10-C11 -180° | 2.08
3: C1-C2-C3-O4 121°; C2-C3-O4-C5 176°; C3-O4-C5-C6 2°; C6-C7-C8-O9 -179°; C7-C8-O10-C11 -180° | 2.57
4: C1-C2-C3-O4 -2°; C2-C3-O4-C5 -82°; C3-O4-C5-C6 5°; C6-C7-C8-O9 179°; C7-C8-O10-C11 180° | 3.50
5: C1-C2-C3-O4 13°; C2-C3-O4-C5 -174°; C3-O4-C5-C6 0°; C6-C7-C8-O9 179°; C7-C8-O10-C11 -180° | 4.74

### COc1nc2c([nH]1)[C@H](/C=N/O)N[C@H](S(C)(=O)=O)S2

1: C1-O2-C3-N4 -1°; C6-C8-C9-N10 17°; C9-N10-O11-H25 177°; N12-C13-S14-C15 70° | 0.00
2: C1-O2-C3-N4 0°; C6-C8-C9-N10 112°; C9-N10-O11-H25 -177°; N12-C13-S14-C15 -65°; hydrogen bond N12-H···O17 2.29 Å | 3.61
3: C1-O2-C3-N4 -1°; C6-C8-C9-N10 18°; C9-N10-O11-H25 177°; N12-C13-S14-C15 -165° | 4.48

### COc1nc2c([nH]1)[C@H](/C=N/O)N[C@@H](S(C)(=O)=O)S2

1: C1-O2-C3-N4 0°; C6-C8-C9-N10 109°; C9-N10-O11-H25 -177°; N12-C13-S14-C15 91° | 0.00
2: C1-O2-C3-N4 1°; C6-C8-C9-N10 112°; C9-N10-O11-H25 -177°; N12-C13-S14-C15 -171° | 2.02
3: C1-O2-C3-N4 0°; C6-C8-C9-N10 5°; C9-N10-O11-H25 178°; N12-C13-S14-C15 -70° | 4.63